Bond dissociation enthalpy by substituent, computed (isolated molecules, 298.15 K, machine-learned potential, ±0.5 kcal/mol):

substituent      molecule                  product                        bond dissociation enthalpy (kcal/mol)
methoxy          COCNC(=O)OCN(C)C          COCN[C]=O + CN(C)C[O]          99.2
vinyl            C=CCNC(=O)OCN(C)C         C=CCN[C]=O + CN(C)C[O]         99.7
mercapto         CN(C)COC(=O)NCS           CN(C)C[O] + O=[C]NCS           100.1
methylthio       CSCNC(=O)OCN(C)C          CSCN[C]=O + CN(C)C[O]          100.0
carbamoyl        CN(C)COC(=O)NCC(N)=O      CN(C)C[O] + NC(=O)CN[C]=O      100.5
dimethylamino    CN(C)CNC(=O)OCN(C)C       CN(C)CN[C]=O + CN(C)C[O]       98.8
acetamido        CC(=O)NCNC(=O)OCN(C)C     CC(=O)NCN[C]=O + CN(C)C[O]     99.9
hydroxy          CN(C)COC(=O)NCO           CN(C)C[O] + O=[C]NCO           100.5
chloro           CN(C)COC(=O)NCCl          CN(C)C[O] + O=[C]NCCl          100.9
methylsulfonyl   CN(C)COC(=O)NCS(C)(=O)=O  CN(C)C[O] + CS(=O)(=O)CN[C]=O  101.6
carboxy          CN(C)COC(=O)NCC(=O)O      CN(C)C[O] + O=[C]NCC(=O)O      98.9
acetyl           CC(=O)CNC(=O)OCN(C)C      CC(=O)CN[C]=O + CN(C)C[O]      99.0
fluoro           CN(C)COC(=O)NCF           CN(C)C[O] + O=[C]NCF           100.5
amino            CN(C)COC(=O)NCN           CN(C)C[O] + NCN[C]=O           98.9
aminomethyl      CN(C)COC(=O)NCCN          CN(C)C[O] + NCCN[C]=O          97.6
trifluoromethyl  CN(C)COC(=O)NCC(F)(F)F    CN(C)C[O] + O=[C]NCC(F)(F)F    101.0
methoxycarbonyl  COC(=O)CNC(=O)OCN(C)C     COC(=O)CN[C]=O + CN(C)C[O]     98.7
phenyl           CN(C)COC(=O)NCc1ccccc1    CN(C)C[O] + O=[C]NCc1ccccc1    99.7
formyl           CN(C)COC(=O)NCC=O         CN(C)C[O] + O=[C]NCC=O         99.3
cyclopropyl      CN(C)COC(=O)NCC1CC1       CN(C)C[O] + O=[C]NCC1CC1       99.4

substituent          molecule              product                       bond dissociation enthalpy (kcal/mol)
methoxycarbonyl      COC(=O)C(C)CCBr       C[CH]C(=O)OC + [CH2]CBr       80.8
bromo                CC(Br)CCBr            C[CH]Br + [CH2]CBr            87.5
hydroxymethyl        CC(CO)CCBr            C[CH]CO + [CH2]CBr            86.6
fluoro               CC(F)CCBr             C[CH]F + [CH2]CBr             89.4
methylsulfonyl       CC(CCBr)S(C)(=O)=O    C[CH]S(C)(=O)=O + [CH2]CBr    87.7
trifluoromethyl      CC(CCBr)C(F)(F)F      C[CH]C(F)(F)F + [CH2]CBr      87.9
acetamido            CC(=O)NC(C)CCBr       C[CH]NC(C)=O + [CH2]CBr       81.6
aminomethyl          CC(CN)CCBr            C[CH]CN + [CH2]CBr            86.5
nitro                CC(CCBr)[N+](=O)[O-]  C[CH][N+](=O)[O-] + [CH2]CBr  84.5
vinyl                C=CC(C)CCBr           C=C[CH]C + [CH2]CBr           72.5
hydroxy              CC(O)CCBr             C[CH]O + [CH2]CBr             85.1
dimethoxyphosphoryl  COP(=O)(OC)C(C)CCBr   C[CH]P(=O)(OC)OC + [CH2]CBr   85.6
phenyl               CC(CCBr)c1ccccc1      C[CH]c1ccccc1 + [CH2]CBr      75.6
ethyl                CCC(C)CCBr            C[CH]CC + [CH2]CBr            85.4
acetyl               CC(=O)C(C)CCBr        C[CH]C(C)=O + [CH2]CBr        78.7
mercapto             CC(S)CCBr             C[CH]S + [CH2]CBr             82.0
methyl               CC(C)CCBr             C[CH]C + [CH2]CBr             85.8
carbamoyl            CC(CCBr)C(N)=O        C[CH]C(N)=O + [CH2]CBr        82.2
cyclopropyl          CC(CCBr)C1CC1         C[CH]C1CC1 + [CH2]CBr         85.2
isopropyl            CC(C)C(C)CCBr         C[CH]C(C)C + [CH2]CBr         84.7

substituent      molecule                      product                          bond dissociation enthalpy (kcal/mol)
tert-butyl       CC(C)(C)c1cncc(F)c1           CC(C)(C)c1cn[c]c(F)c1 + [H]      108.1
vinyl            C=Cc1cncc(F)c1                C=Cc1cn[c]c(F)c1 + [H]           108.4
ethynyl          C#Cc1cncc(F)c1                C#Cc1cn[c]c(F)c1 + [H]           108.6
trifluoromethyl  Fc1cncc(C(F)(F)F)c1           Fc1[c]ncc(C(F)(F)F)c1 + [H]      108.6
nitro            O=[N+]([O-])c1cncc(F)c1       O=[N+]([O-])c1cn[c]c(F)c1 + [H]  109.2
ethyl            CCc1cncc(F)c1                 CCc1cn[c]c(F)c1 + [H]            108.2
mercapto         Fc1cncc(S)c1                  Fc1[c]ncc(S)c1 + [H]             109.0
hydroxymethyl    OCc1cncc(F)c1                 OCc1cn[c]c(F)c1 + [H]            108.3
aminomethyl      NCc1cncc(F)c1                 NCc1cn[c]c(F)c1 + [H]            108.2
dimethylamino    CN(C)c1cncc(F)c1              CN(C)c1cn[c]c(F)c1 + [H]         109.1
cyano            N#Cc1cncc(F)c1                N#Cc1cn[c]c(F)c1 + [H]           108.9
bromo            Fc1cncc(Br)c1                 Fc1[c]ncc(Br)c1 + [H]            109.0
formyl           O=Cc1cncc(F)c1                O=Cc1cn[c]c(F)c1 + [H]           108.6
phenyl           Fc1cncc(-c2ccccc2)c1          Fc1[c]ncc(-c2ccccc2)c1 + [H]     108.4
methoxy          COc1cncc(F)c1                 COc1cn[c]c(F)c1 + [H]            108.9
chloro           Fc1cncc(Cl)c1                 Fc1[c]ncc(Cl)c1 + [H]            109.0
methylthio       CSc1cncc(F)c1                 CSc1cn[c]c(F)c1 + [H]            108.8
acetoxy          CC(=O)Oc1cncc(F)c1            CC(=O)Oc1cn[c]c(F)c1 + [H]       109.0
H                3-fluoropyridine (Fc1cccnc1)  Fc1[c]nccc1 + [H]                108.1
acetamido        CC(=O)Nc1cncc(F)c1            CC(=O)Nc1cn[c]c(F)c1 + [H]       109.4